Calculated conformers (gas phase, atoms numbered as in the SMILES, hydrogens last, ±0.4 kJ/mol):

CSCC(=S)OCBr:

| conformer | shape | ΔE (kJ/mol) |
| --- | --- | --- |
| 1 | C1-S2-C3-C4 -68°; S2-C3-C4-S5 101°; C3-C4-O6-C7 171°; C4-O6-C7-Br8 -81° | 0.00 |
| 2 | C1-S2-C3-C4 75°; S2-C3-C4-S5 94°; C3-C4-O6-C7 174°; C4-O6-C7-Br8 -83° | 3.19 |
| 3 | C1-S2-C3-C4 82°; S2-C3-C4-S5 104°; C3-C4-O6-C7 -180°; C4-O6-C7-Br8 84° | 5.36 |
| 4 | C1-S2-C3-C4 -77°; S2-C3-C4-S5 96°; C3-C4-O6-C7 175°; C4-O6-C7-Br8 -178° | 6.44 |
| 5 | C1-S2-C3-C4 82°; S2-C3-C4-S5 103°; C3-C4-O6-C7 177°; C4-O6-C7-Br8 -178° | 8.35 |

CSCC(=S)OCC(=O)O:

| conformer | shape | ΔE (kJ/mol) |
| --- | --- | --- |
| 1 | C1-S2-C3-C4 -74°; S2-C3-C4-S5 100°; C3-C4-O6-C7 178°; C4-O6-C7-C8 77°; O6-C7-C8-O9 10° | 0.00 |
| 2 | C1-S2-C3-C4 -70°; S2-C3-C4-S5 -87°; C3-C4-O6-C7 -178°; C4-O6-C7-C8 76°; O6-C7-C8-O9 15° | 1.00 |
| 3 | C1-S2-C3-C4 -73°; S2-C3-C4-S5 103°; C3-C4-O6-C7 166°; C4-O6-C7-C8 -79°; O6-C7-C8-O9 171° | 1.20 |
| 4 | C1-S2-C3-C4 83°; S2-C3-C4-S5 103°; C3-C4-O6-C7 -180°; C4-O6-C7-C8 75°; O6-C7-C8-O9 12° | 4.30 |
| 5 | C1-S2-C3-C4 77°; S2-C3-C4-S5 -96°; C3-C4-O6-C7 -176°; C4-O6-C7-C8 -178°; O6-C7-C8-O9 3° | 5.66 |

CSCC(=S)OC[C@@H]1CO1:

| conformer | shape | ΔE (kJ/mol) |
| --- | --- | --- |
| 1 | C1-S2-C3-C4 76°; S2-C3-C4-S5 -98°; C3-C4-O6-C7 -176°; C4-O6-C7-C8 177°; O6-C7-C8-C9 150° | 0.00 |
| 2 | C1-S2-C3-C4 77°; S2-C3-C4-S5 97°; C3-C4-O6-C7 175°; C4-O6-C7-C8 -178°; O6-C7-C8-C9 147° | 1.85 |
| 3 | C1-S2-C3-C4 -79°; S2-C3-C4-S5 -101°; C3-C4-O6-C7 -174°; C4-O6-C7-C8 174°; O6-C7-C8-C9 20° | 2.76 |
| 4 | C1-S2-C3-C4 -76°; S2-C3-C4-S5 99°; C3-C4-O6-C7 177°; C4-O6-C7-C8 -80°; O6-C7-C8-C9 -77° | 3.18 |
| 5 | C1-S2-C3-C4 74°; S2-C3-C4-S5 -99°; C3-C4-O6-C7 -174°; C4-O6-C7-C8 -87°; O6-C7-C8-C9 -91° | 4.29 |

CSCC(=S)OCCl:

| conformer | shape | ΔE (kJ/mol) |
| --- | --- | --- |
| 1 | C1-S2-C3-C4 -70°; S2-C3-C4-S5 101°; C3-C4-O6-C7 172°; C4-O6-C7-Cl8 -81° | 0.00 |
| 2 | C1-S2-C3-C4 -75°; S2-C3-C4-S5 99°; C3-C4-O6-C7 177°; C4-O6-C7-Cl8 85° | 0.30 |
| 3 | C1-S2-C3-C4 74°; S2-C3-C4-S5 93°; C3-C4-O6-C7 174°; C4-O6-C7-Cl8 -83° | 3.20 |
| 4 | C1-S2-C3-C4 83°; S2-C3-C4-S5 102°; C3-C4-O6-C7 180°; C4-O6-C7-Cl8 84° | 4.92 |
| 5 | C1-S2-C3-C4 -180°; S2-C3-C4-S5 -107°; C3-C4-O6-C7 179°; C4-O6-C7-Cl8 -83° | 11.68 |

CSCC(=S)OCNC(C)=O:

| conformer | shape | ΔE (kJ/mol) |
| --- | --- | --- |
| 1 | C1-S2-C3-C4 -81°; S2-C3-C4-S5 -101°; C3-C4-O6-C7 -172°; C4-O6-C7-N8 69°; O6-C7-N8-C9 74° | 0.00 |
| 2 | C1-S2-C3-C4 -76°; S2-C3-C4-S5 97°; C3-C4-O6-C7 175°; C4-O6-C7-N8 74°; O6-C7-N8-C9 87° | 3.38 |
| 3 | C1-S2-C3-C4 179°; S2-C3-C4-S5 102°; C3-C4-O6-C7 176°; C4-O6-C7-N8 73°; O6-C7-N8-C9 89° | 14.88 |
| 4 | C1-S2-C3-C4 89°; S2-C3-C4-S5 110°; C3-C4-O6-C7 171°; C4-O6-C7-N8 -169°; O6-C7-N8-C9 71° | 16.54 |
| 5 | C1-S2-C3-C4 178°; S2-C3-C4-S5 101°; C3-C4-O6-C7 174°; C4-O6-C7-N8 -179°; O6-C7-N8-C9 74° | 25.78 |

CSCC(=S)OC[S@@](C)=O:

| conformer | shape | ΔE (kJ/mol) |
| --- | --- | --- |
| 1 | C1-S2-C3-C4 78°; S2-C3-C4-S5 97°; C3-C4-O6-C7 172°; C4-O6-C7-S8 -83°; O6-C7-S8-C9 177° | 0.00 |
| 2 | C1-S2-C3-C4 75°; S2-C3-C4-S5 -100°; C3-C4-O6-C7 -176°; C4-O6-C7-S8 174°; O6-C7-S8-C9 -55° | 2.85 |
| 3 | C1-S2-C3-C4 75°; S2-C3-C4-S5 -98°; C3-C4-O6-C7 -175°; C4-O6-C7-S8 174°; O6-C7-S8-C9 65° | 4.03 |
| 4 | C1-S2-C3-C4 -76°; S2-C3-C4-S5 97°; C3-C4-O6-C7 177°; C4-O6-C7-S8 180°; O6-C7-S8-C9 176° | 4.91 |